Reaction thermochemistry, computed (gas phase, 298.15 K, ±1.7 to 3 kJ/mol)

reaction,type,reaction enthalpy (kJ/mol),Gibbs energy of reaction (kJ/mol)
NC(=O)CP + ClCl = NC(=O)C(P)Cl + Cl,chlorination of a saturated carbon,-112.7,-108.3
NC(=O)CPC=O + O = NC(=O)CPC(O)O,hydration of the carbonyl group,-29.7,18.6
NC(=O)PCC(=O)O + CO = COC(=O)CPC(N)=O + O,esterification with methanol,-25.3,-20.7
NCP + ClCl = NC(P)Cl + Cl,chlorination of a saturated carbon,-140.7,-138.1
NCPCOc1ccccc1 + O[N+](=O)[O-] = NCPCOc1ccccc1[N+](=O)[O-] + O,nitration of the aromatic ring with nitric acid,-109.9,-100.1
NCPO + ClCl = NC(Cl)PO + Cl,chlorination of a saturated carbon,-138.5,-136.9